# Geometry (calculated, gas phase, Å, at the energy minimum)

19
C7H9ClO2
C 2.104 0.059 0.111
H 1.476 0.324 0.959
H -0.432 -0.399 -2.204
H -2.603 -0.437 2.654
Cl 2.636 -1.628 0.360
C -1.258 -1.062 0.952
C -2.130 0.985 1.087
H -2.619 1.921 1.278
H 0.312 1.832 -0.912
C -0.851 -0.338 -0.119
H -0.985 -2.081 1.160
O -1.376 0.927 -0.050
H 0.315 -1.673 -1.237
O 1.103 1.593 -1.405
C 1.350 0.214 -1.200
C 0.063 -0.614 -1.256
H 2.000 -0.102 -2.016
H 2.992 0.682 0.100
C -2.096 -0.201 1.736
SMILES: O[C@@H](CCl)Cc1ccco1

20
C6H11BrOSi
C -0.802 2.271 -0.260
H -1.080 3.015 -0.998
Br -2.315 2.238 1.012
Si 0.242 -0.477 0.133
C -0.836 0.686 -2.097
H 1.905 -0.457 1.952
H 1.577 -2.439 -0.530
H -1.650 -0.793 1.690
C 1.147 -1.588 -1.059
H -1.774 -1.896 0.320
H 0.861 0.955 2.055
H 0.024 2.637 0.339
H 0.476 -1.983 -1.824
C 1.403 0.310 1.361
C -1.078 -1.441 1.026
H 2.169 0.907 0.865
O -1.081 0.419 -3.200
H -0.633 -2.239 1.623
C -0.513 0.933 -0.847
H 1.956 -1.058 -1.563
SMILES: C[Si](C)(C)C(=C=O)CBr